Computed tautomers (isolated molecules, 298.15 K, ±1.5 kJ/mol):

tautomer A: tautomer B, ΔH (A to B) (kJ/mol), ΔG (A to B) (kJ/mol), B at equilibrium (%)
C=C(O)OC(C)F: CC(=O)OC(C)F, -105.2, -108.0, >99
C=CC=C(O)OCSC: C=CCC(=O)OCSC, -83.9, -84.3, >99
OC(O)=CC(F)C(F)F: O=C(O)CC(F)C(F)F, -99.0, -100.7, >99
OC1=NC(O)C(S)=C1: O=C1CC(S)C(=O)N1, -136.8, -136.7, >99
O=C1C=C(S)C(O)N1: O=C1CC(S)C(=O)N1, -82.4, -82.8, >99
Oc1cc(S)c(O)[nH]1: O=C1CC(S)C(=O)N1, -132.8, -130.9, >99
O=C1NC(O)=CC1S: O=C1CC(S)C(=O)N1, -96.5, -95.4, >99
OCOc1nn[nH]n1: OCOc1nnn[nH]1, -0.8, -1.2, 62
C=NC(O)=CN(C)C: C=NC(=O)CN(C)C, -28.3, -30.9, >99